# Geometry (calculated, gas phase, Å, at the energy minimum)

16
C5H9NS
C 1.779 -1.014 0.027
H 3.097 -1.374 1.630
H -0.211 -1.794 0.048
C 2.115 -1.530 1.207
H -1.362 2.238 -1.428
H 2.486 -0.409 -0.527
C 0.438 -1.206 -0.611
S -1.868 2.715 0.895
H 1.417 -2.127 1.778
H -1.738 -0.279 0.323
C -1.236 0.390 -0.384
C -1.873 1.717 -0.624
N -0.139 0.090 -0.943
H 0.559 -1.753 -1.549
H -0.538 2.734 1.036
H -2.927 1.603 -0.878

Structure: C=CC/N=C/CS

16
C5H9NS
H -2.271 0.058 -2.063
C -1.635 -0.094 -0.059
C -0.789 -0.758 0.985
C -1.639 -0.443 -1.345
H 1.668 1.372 1.761
C 1.134 0.596 1.217
H 1.369 -0.752 -0.475
H -0.189 -1.547 0.526
H -2.261 0.721 0.286
N 0.008 0.245 1.692
S 1.847 1.476 -1.263
H 2.867 -0.075 0.169
H -1.432 -1.226 1.730
H 0.519 1.542 -1.415
H -1.014 -1.248 -1.710
C 1.817 0.132 -0.037

Structure: C=CC/N=C\CS

40
C13H16N10O
H -2.199 3.540 0.158
N -1.088 4.309 1.705
C -1.643 3.321 1.055
C 3.311 0.848 -3.659
C 0.391 0.178 0.488
H -0.517 0.175 -1.804
H -2.475 -1.017 2.090
C 0.982 -2.161 0.717
H -2.851 0.832 0.753
N 3.409 -1.306 -2.714
H -0.242 1.836 3.570
C 3.646 1.661 -4.478
N 1.119 -0.987 0.013
C -2.636 -0.060 -1.696
N 0.228 -2.242 1.828
H -1.336 1.617 -1.256
H 2.971 -2.882 -1.390
C -1.869 0.706 1.214
O -0.466 3.726 2.802
C -0.674 2.403 2.764
N -1.917 -0.213 2.352
H -2.605 -1.147 -1.648
C 2.804 -1.863 -1.679
N 2.040 0.237 -1.772
H -3.504 0.281 -1.133
C 1.082 -4.106 1.467
H 0.862 1.055 0.040
N -1.029 0.089 0.191
H -2.372 0.225 3.143
N 1.551 -3.323 0.454
N 0.276 -3.513 2.319
C -1.417 2.062 1.680
H -0.404 -1.552 2.222
H 1.350 -5.143 1.570
C 1.950 -0.896 -1.090
N 2.932 -0.061 -2.737
H -2.785 0.237 -2.733
H 3.947 2.376 -5.201
H 0.514 0.238 1.568
C -1.335 0.521 -1.175

Structure: C#Cn1ncc(N(CN(CC)[C@@H](N)c2cnoc2)c2ncn[nH]2)n1